## Reaction energies, computed (isolated molecules, 298.15 K, ±0.8 kcal/mol)

reaction	type	reaction enthalpy (kcal/mol)
COCN(C)C=CC1CCC1 + ClCl = COCN(C)C=CC1(Cl)CCC1 + Cl	chlorination of a saturated carbon	-32.8
COCN(C)C=Cc1ccc(C#N)cc1 + [H][H] = COCN(C)CCc1ccc(C#N)cc1	hydrogenation of the C=C bond	-18.8
COc1ccc(C=CN(C)CCF)cc1 + Cl = COc1ccc(C(Cl)CN(C)CCF)cc1	addition of hydrogen chloride to the C=C bond	-6.6
COc1ccc(CN(C)C=CC#N)cc1 + ClCl = COc1ccc(CN(C)C=CC#N)cc1Cl + Cl	chlorination of the aromatic ring	-27.5
COc1ccc(CN(C)C=C[Si](C)(C)C)cc1 + ClCl = COc1ccc(C(Cl)N(C)C=C[Si](C)(C)C)cc1 + Cl	chlorination of a saturated carbon	-33.0
CSC=CN(C)CCC#N + C=CC=C = CSC1CC=CCC1N(C)CCC#N	Diels-Alder reaction with 1,3-butadiene	-33.8
CSC=CN(C)CCCl + O = CSCC(O)N(C)CCCl	addition of water to the C=C bond	-8.7
CSCN(C)C=CC1CC1 + O = CSCN(C)CC(O)C1CC1	addition of water to the C=C bond	-7.0